## Geometry of CC(=O)/C=N/COC(C)=O, C6H9NO3, computed (gas phase, Å, at the energy minimum)

Rotational constants (GHz): 3.626, 0.527, 0.464

19
CC(=O)/C=N/COC(C)=O
O 0.692 -1.095 -0.440
C 2.488 -2.609 -0.521
H 0.695 0.720 0.955
C -0.759 2.320 1.356
C -2.125 2.846 1.030
H -0.535 -0.430 -1.966
C -0.587 -0.642 -0.900
N -1.023 0.533 -0.218
H -2.195 3.066 -0.034
C -0.287 1.081 0.659
H -2.312 3.738 1.618
H -1.323 -1.429 -0.745
C 1.168 -2.182 -1.084
H -2.874 2.084 1.241
H 2.353 -2.928 0.511
O 0.578 -2.717 -1.985
H 2.880 -3.428 -1.112
H 3.182 -1.773 -0.522
O -0.015 2.845 2.157